Computed forces (±0.2 kcal/mol/Å), one bond to hydrogen stretched or pressed. Atoms in the order of the SMILES, hydrogens last

molecule,bond,relaxed length (Å),length (Å),"force on H, away from its neighbour (kcal/mol/Å)",energy above the relaxed shape (kcal/mol)
C=C(C)NCC(=O)O,C1–H9,1.078,0.991,91.7,3.6